# Deprotonation enthalpies (calculated, gas phase, 298.15 K, from a machine-learned potential, ±2 kJ/mol)

## CC(C)CNC(=O)c1cccc(C(C)C)c1

| ion formed | atom | deprotonation enthalpy (kJ/mol) |
| --- | --- | --- |
| CC(C)C[N-]C(=O)c1cccc(C(C)C)c1 | N | 1474 |

## FC(F)COCOCS

| ion formed | atom | deprotonation enthalpy (kJ/mol) |
| --- | --- | --- |
| FC(F)COCOC[S-] | S | 1424 |